Electron affinities of radicals, calculated (gas phase, 298.15 K, machine-learned potential, ±0.5 kcal/mol)

radical	anion	electron affinity (kcal/mol)
CC(C)CC[C](CO)C(=O)O	CC(C)CC[C-](CO)C(=O)O	44.6
CC(C)CCC(CO)C([O])=O	CC(C)CCC(CO)C(=O)[O-]	89.4
ClN1CC[N]CC1	ClN1CC[N-]CC1	28.3
[C]#CCC1NC1C#CC	[C-]#CCC1NC1C#CC	76.4
C#CCC1[N]C1C#CC	C#CCC1[N-]C1C#CC	33.7
[O]Cc1csc(C2CC2)n1	[O-]Cc1csc(C2CC2)n1	49.7
[CH2]C(=O)Nc1ccc(C#N)o1	[CH2-]C(=O)Nc1ccc(C#N)o1	56.5
CC(=O)[N]c1ccc(C#N)o1	CC(=O)[N-]c1ccc(C#N)o1	71.4
C=C[C](B(O)O)S(C)=O	C=C[C-](B(O)O)S(C)=O	49.8
C=CC(B([O])O)S(C)=O	C=CC(B([O-])O)S(C)=O	86.6
[CH2]S(=O)C(C=C)B(O)O	C=CC(B(O)O)S([CH2-])=O	51.8